**Isomers (calculated, isolated molecules, 298.15 K)**

C3H5BrClN (±0.3 kcal/mol)

isomer,enthalpy above the lowest of these (kcal/mol)
ClC[C@H]1C[N@]1Br,40.8
ClC[N@]1C[C@H]1Br,26.8
N=C(Br)CCCl,0.0

C6H9NO2S (±0.2 kcal/mol)

isomer,enthalpy above the lowest of these (kcal/mol)
C#CC[C@H]1C[N@@]1S(C)(=O)=O,2.5
C#CC[C@H]1C[N@]1S(C)(=O)=O,0.0

C7H8N2O3 (±0.2 kcal/mol)

isomer,enthalpy above the lowest of these (kcal/mol)
CC(=O)OCC(=O)/N=C\CC#N,0.1
CC(=O)OCC(=O)/N=C/CC#N,0.0

C6H7F3OS2 (±0.5 kcal/mol)

isomer,enthalpy above the lowest of these (kcal/mol)
C#CCCSSCOC(F)(F)F,2.3
CC#CCSSCOC(F)(F)F,0.0